A distorted molecule: calculated positions (bohr) and forces (hartree/bohr, ±0.00018); atoms in the order of the SMILES, hydrogens last

**O=CN(CCO)CCC(=O)O**

Energy above the relaxed shape: 0.0116 hartree

O1: at (-4.592, -1.343, -2.144); force (0.0018, -0.0003, 0.0003)
C2: at (-2.992, -2.133, -0.679); force (-0.0007, -0.0021, 0.0042)
N3: at (-0.491, -1.695, -0.908); force (0.0068, 0.0148, -0.0201)
C4: at (0.484, -0.339, -3.107); force (-0.0043, 0.0024, -0.0054)
C5: at (-0.132, 2.476, -3.179); force (0.0004, 0.0003, -0.0002)
O6: at (-2.522, 3.012, -4.205); force (-0.0001, 0.0002, 0.0001)
C7: at (1.372, -2.477, 0.854); force (-0.0558, -0.0602, 0.0650)
C8: at (2.419, -0.477, 2.528); force (0.0122, 0.0189, -0.0053)
C9: at (0.452, 0.805, 4.136); force (-0.0024, -0.0014, -0.0011)
O10: at (-1.484, -0.158, 4.835); force (0.0001, 0.0000, 0.0000)
O11: at (1.121, 3.177, 4.747); force (0.0013, -0.0007, -0.0008)
H12: at (-3.476, -3.280, 0.977); force (0.0007, 0.0000, 0.0000)
H13: at (2.528, -0.596, -3.098); force (-0.0006, 0.0001, -0.0001)
H14: at (-0.266, -1.217, -4.817); force (0.0002, 0.0005, -0.0003)
H15: at (1.253, 3.415, -4.383); force (-0.0001, 0.0001, 0.0001)
H16: at (0.065, 3.263, -1.269); force (0.0000, -0.0001, -0.0002)
H17: at (-3.668, 1.708, -3.625); force (0.0001, 0.0000, -0.0002)
H18: at (2.774, -3.670, 0.048); force (0.0155, -0.0030, -0.0130)
H19: at (0.262, -3.890, 2.229); force (0.0237, 0.0270, -0.0267)
H20: at (3.344, 0.927, 1.340); force (0.0025, 0.0053, 0.0046)
H21: at (3.860, -1.225, 3.800); force (-0.0006, -0.0017, -0.0015)
H22: at (-0.214, 3.845, 5.796); force (-0.0006, 0.0000, 0.0006)